Electron affinities of radicals, computed (isolated molecules, 298.15 K, ±0.02 eV)

radical	anion	electron affinity (eV)
O=C(F)[CH]c1ccc(F)cc1	O=C(F)[CH-]c1ccc(F)cc1	2.468
O=C(F)[CH]c1ccccc1	O=C(F)[CH-]c1ccccc1	2.266
O=C(F)[CH]c1cccs1	O=C(F)[CH-]c1cccs1	2.290
[C]#CCCC(N)=O	[C-]#CCCC(N)=O	3.501
C#CC[CH]C(N)=O	C#CC[CH-]C(N)=O	1.674
C#CCCC([NH])=O	C#CCCC([NH-])=O	3.012